# Calculated vibrations of CO[C@@H](C(=O)c1ccccc1)[C@H]1[C@@H](O)CCC[C@@H]1F, C15H19FO3 (gas phase, harmonic)

Frequencies (harmonic, cm-1): 22, 34, 54, 86, 98, 113, 141, 159, 160, 174, 195, 227, 265, 287, 301, 333, 377, 386, 408, 412, 436, 446, 483, 501, 511, 545, 623, 638, 680, 689, 705, 746, 788, 827, 845, 869, 872, 889, 915, 950, 961, 967, 1003, 1015, 1017, 1019, 1039, 1051, 1055, 1061, 1086, 1096, 1106, 1135, 1164, 1167, 1176, 1184, 1198, 1207, 1224, 1236, 1258, 1269, 1292, 1302, 1325, 1333, 1345, 1347, 1358, 1376, 1383, 1395, 1401, 1419, 1434, 1461, 1482, 1483, 1486, 1497, 1499, 1507, 1521, 1531, 1628, 1647, 1745, 3003, 3019, 3024, 3030, 3036, 3044, 3055, 3087, 3095, 3099, 3100, 3108, 3152, 3184, 3192, 3199, 3207, 3212, 3758
Zero-point energy: 201.1 kcal/mol
Entropy at 298.15 K (vibrations below 60 cm^-1 counted as 60): 558.5 J/(mol K)
Rotational constants (GHz): 0.541, 0.265, 0.236